Conformers (calculated, gas phase, atoms numbered as in the SMILES, hydrogens last, from a machine-learned potential, ±0.004 eV):

**C1CC[C@@H]2CCCN[C@@H]2[C@@H]2COCC[C@@H]2C1**

conformer	shape	relative energy (eV)
1	differs in other angles	0.000
2	hydrogen bond N8-H···O12 2.22 Å	0.031
3	hydrogen bond N8-H···O12 2.19 Å	0.085
4	differs in other angles	0.246
5	differs in other angles	0.315

**C1CC[C@@H]2CCCN[C@@H]2[C@@H]2COCC[C@H]2C1**

conformer	shape	relative energy (eV)
1	differs in other angles	0.000
2	differs in other angles	0.040
3	C3 on C4 axial; C10 on C9 equatorial; C9 on C10 equatorial; C16 on C15 equatorial	0.082
4	differs in other angles	0.217
5	differs in other angles	0.309

**C1CC[C@@H]2CCCN[C@@H]2[C@H]2COCC[C@@H]2C1**

conformer	shape	relative energy (eV)
1	differs in other angles	0.000
2	C3 on C4 equatorial; C10 on C9 axial; C9 on C10 equatorial; C16 on C15 equatorial	0.019
3	differs in other angles	0.148
4	differs in other angles	0.163
5	differs in other angles	0.294